## Bonds broken and formed (computed, gas phase, 298.15 K, bond dissociation enthalpies in kcal/mol, ±0.5 kcal/mol)

CC(C)c1cnn(C)n1 + Cl → CC(C)c1cnn(CCl)n1 + [H][H]
Broken: C-H in CC(C)c1cnn(C)n1 94.1, Cl-H in Cl 103.0
Formed: C-Cl in CC(C)c1cnn(CCl)n1 75.4, H-H in [H][H] 104.1
ΔH = 197.1 - 179.5 = 17.6 kcal/mol